## Reaction energies, computed (gas phase, 298.15 K, ±3 kJ/mol)

reaction                                                                                          type                                                ΔH (kJ/mol)  ΔG (kJ/mol)
CC(=O)CC(C(=O)NCC#N)C(C)C + water, O ⇌ CC(=O)CC(C(=O)NCC(N)=O)C(C)C                               addition of water to the C≡N bond                   -83.2        -37.2
CC(=O)CC(C(=O)NCC#N)C(C)C + chlorine, ClCl ⇌ CC(C)C(CC(=O)CCl)C(=O)NCC#N + hydrogen chloride, Cl  chlorination of a saturated carbon                  -102.4       -98.9
CC(=O)CC(C(=O)NCC#N)C(C)C + methane, C ⇌ CC(C)CC(=O)NCC#N + 2-butanone, CCC(C)=O                  exchange of groups with methane                     22.6         9.4
CC(=O)CC(C(=O)NCC#N)C(C)C + methylamine, CN ⇌ CN=C(C)CC(C(=O)NCC#N)C(C)C + water, O               imine formation with methylamine                    -8.0         1.2
CC(=O)CC(C(=O)NCC#N)C(C)C + hydrogen cyanide, C#N ⇌ CC(C)C(CC(C)(O)C#N)C(=O)NCC#N                 addition of hydrogen cyanide to the carbonyl group  -36.2        16.3
CC(=O)CC(C(=O)NCC#N)C(C)C + water, O ⇌ CC(C)C(CC(C)(O)O)C(=O)NCC#N                                hydration of the carbonyl group                     -14.5        37.8
CC(=O)CC(C(=O)NCC#N)C(C)C + methane, C ⇌ CC(=O)CCC(=O)NCC#N + isobutane, CC(C)C                   exchange of groups with methane                     16.0         8.5
CC(=O)CC(C(=O)NCC#N)C(C)C + hydroxylamine, NO ⇌ CC(CC(C(=O)NCC#N)C(C)C)=NO + water, O             oxime formation                                     -37.6        -27.4